## Conformers (calculated, gas phase, atoms numbered as in the SMILES, hydrogens last, from a machine-learned potential, ±0.4 kJ/mol)

### OCc1nc(O)cs1

conformer: shape | energy above the lowest (kJ/mol)
1: H9-O1-C2-C3 -24°; O1-C2-C3-N4 21°; N4-C5-O6-H12 0°; hydrogen bond O1-H···N4 2.16 Å | 0.0
2: H9-O1-C2-C3 169°; O1-C2-C3-N4 169°; N4-C5-O6-H12 0° | 3.4
3: H9-O1-C2-C3 58°; O1-C2-C3-N4 83°; N4-C5-O6-H12 -1° | 6.6
4: H9-O1-C2-C3 22°; O1-C2-C3-N4 -20°; N4-C5-O6-H12 179°; hydrogen bond O1-H···N4 2.14 Å | 10.8
5: H9-O1-C2-C3 166°; O1-C2-C3-N4 170°; N4-C5-O6-H12 180° | 15.7

### OCc1nc(S)cs1

1: H9-O1-C2-C3 -22°; O1-C2-C3-N4 20°; N4-C5-S6-H12 0°; hydrogen bond O1-H···N4 2.14 Å | 0.0
2: H9-O1-C2-C3 25°; O1-C2-C3-N4 -22°; N4-C5-S6-H12 179°; hydrogen bond O1-H···N4 2.17 Å | 1.5
3: H9-O1-C2-C3 -169°; O1-C2-C3-N4 -165°; N4-C5-S6-H12 13° | 4.0
4: H9-O1-C2-C3 167°; O1-C2-C3-N4 168°; N4-C5-S6-H12 -180° | 5.8
5: H9-O1-C2-C3 60°; O1-C2-C3-N4 89°; N4-C5-S6-H12 -6° | 8.4